# Calculated electron affinities of radicals (isolated molecules, 298.15 K, ±1.9 kJ/mol)

{"radical": "CC(C)C1[N]C1C(F)F", "anion": "CC(C)C1[N-]C1C(F)F", "electron_affinity_kj_per_mol": 155}
{"radical": "CC(C)C1[N]C1CN", "anion": "CC(C)C1[N-]C1CN", "electron_affinity_kj_per_mol": 115}
{"radical": "CC(C)C1NC1C[NH]", "anion": "CC(C)C1NC1C[NH-]", "electron_affinity_kj_per_mol": 114}